## Bond lengths and angles (computed, isolated molecules, atoms numbered as in the SMILES, hydrogens last)

### CC(=O)N1C[C@H](S)CC1=O

bond	length (Å)
C1-C2	1.498
C2=O3	1.211
C2-N4	1.400
N4-C5	1.463
C5-C6	1.528
C6-S7	1.803
C6-C8	1.523
C8-C9	1.517
C9=O10	1.206
C9-N4	1.395
C1-H11	1.087
C1-H12	1.085
C1-H13	1.087
C5-H14	1.085
C5-H15	1.092
C6-H16	1.091
S7-H17	1.339
C8-H18	1.086
C8-H19	1.093

angle	value (degrees)
C1-C2-O3	123.5
C1-C2-N4	118.0
O3-C2-N4	118.5
C2-N4-C5	119.2
C2-N4-C9	128.1
C5-N4-C9	112.4
N4-C5-C6	102.7
C5-C6-S7	114.5
C5-C6-C8	103.5
S7-C6-C8	116.7
C6-C8-C9	103.8
C8-C9-O10	126.6
C8-C9-N4	106.9
O10-C9-N4	126.5

### FC(F)(F)O[C@H]1CC[C@H]2[C@H]1CCO[C@H]2NCN1CCCCC1

bond	length (Å)
F1-C2	1.342
C2-F3	1.342
C2-F4	1.322
C2-O5	1.331
O5-C6	1.454
C6-C7	1.537
C7-C8	1.551
C8-C9	1.527
C9-C10	1.528
C10-C11	1.515
C11-C12	1.525
C12-O13	1.421
O13-C14	1.443
C14-N15	1.428
N15-C16	1.449
C16-N17	1.459
N17-C18	1.461
C18-C19	1.520
C19-C20	1.523
C20-C21	1.524
C21-C22	1.520
C10-C6	1.519
C22-N17	1.459
C14-C9	1.523
C6-H23	1.088
C7-H24	1.087
C7-H25	1.089
C8-H26	1.088
C8-H27	1.089
C9-H28	1.093
C10-H29	1.099
C11-H30	1.092
C11-H31	1.090
C12-H32	1.097
C12-H33	1.088
C14-H34	1.090
N15-H35	1.010
C16-H36	1.097
C16-H37	1.091
C18-H38	1.105
C18-H39	1.087
C19-H40	1.093
C19-H41	1.091
C20-H42	1.091
C20-H43	1.094
C21-H44	1.092
C21-H45	1.091
C22-H46	1.090
C22-H47	1.104

angle	value (degrees)
F1-C2-F3	106.1
F1-C2-F4	108.0
F1-C2-O5	112.7
F3-C2-F4	108.2
F3-C2-O5	112.9
F4-C2-O5	108.7
C2-O5-C6	115.3
O5-C6-C7	110.0
O5-C6-C10	107.4
C7-C6-C10	104.0
C6-C7-C8	106.4
C7-C8-C9	104.4
C8-C9-C10	103.2
C8-C9-C14	119.8

### FC(F)(F)O[C@H]1CC[C@H]2[C@H]1CCO[C@@H]2NCN1CCCCC1

bond	length (Å)
F1-C2	1.342
C2-F3	1.341
C2-F4	1.322
C2-O5	1.331
O5-C6	1.453
C6-C7	1.538
C7-C8	1.552
C8-C9	1.526
C9-C10	1.526
C10-C11	1.512
C11-C12	1.525
C12-O13	1.419
O13-C14	1.439
C14-N15	1.419
N15-C16	1.460
C16-N17	1.446
N17-C18	1.457
C18-C19	1.521
C19-C20	1.524
C20-C21	1.524
C21-C22	1.521
C10-C6	1.517
C22-N17	1.455
C14-C9	1.514
C6-H23	1.088
C7-H24	1.087
C7-H25	1.089
C8-H26	1.086
C8-H27	1.092
C9-H28	1.095
C10-H29	1.100
C11-H30	1.092
C11-H31	1.090
C12-H32	1.099
C12-H33	1.088
C14-H34	1.101
N15-H35	1.010
C16-H36	1.091
C16-H37	1.091
C18-H38	1.099
C18-H39	1.092
C19-H40	1.092
C19-H41	1.091
C20-H42	1.091
C20-H43	1.094
C21-H44	1.092
C21-H45	1.091
C22-H46	1.100
C22-H47	1.093

angle	value (degrees)
F1-C2-F3	106.1
F1-C2-F4	108.0
F1-C2-O5	112.7
F3-C2-F4	108.2
F3-C2-O5	113.0
F4-C2-O5	108.7
C2-O5-C6	115.5
O5-C6-C7	110.1
O5-C6-C10	107.1
C7-C6-C10	103.7
C6-C7-C8	106.3
C7-C8-C9	104.3
C8-C9-C10	102.6
C8-C9-C14	118.2

### FC(F)(F)O[C@H]1CC[C@H]2[C@@H]1CCO[C@H]2NCN1CCCCC1

bond	length (Å)
F1-C2	1.343
C2-F3	1.322
C2-F4	1.341
C2-O5	1.331
O5-C6	1.455
C6-C7	1.530
C7-C8	1.545
C8-C9	1.537
C9-C10	1.536
C10-C11	1.529
C11-C12	1.518
C12-O13	1.415
O13-C14	1.421
C14-N15	1.431
N15-C16	1.451
C16-N17	1.448
N17-C18	1.465
C18-C19	1.528
C19-C20	1.526
C20-C21	1.526
C21-C22	1.528
C10-C6	1.522
C22-N17	1.459
C14-C9	1.520
C6-H23	1.089
C7-H24	1.089
C7-H25	1.087
C8-H26	1.087
C8-H27	1.089
C9-H28	1.093
C10-H29	1.090
C11-H30	1.092
C11-H31	1.092
C12-H32	1.088
C12-H33	1.098
C14-H34	1.108
N15-H35	1.012
C16-H36	1.096
C16-H37	1.099
C18-H38	1.094
C18-H39	1.088
C19-H40	1.091
C19-H41	1.093
C20-H42	1.095
C20-H43	1.091
C21-H44	1.092
C21-H45	1.094
C22-H46	1.091
C22-H47	1.094

angle	value (degrees)
F1-C2-F3	108.1
F1-C2-F4	106.0
F1-C2-O5	113.1
F3-C2-F4	108.0
F3-C2-O5	108.7
F4-C2-O5	112.7
C2-O5-C6	115.5
O5-C6-C7	107.1
O5-C6-C10	109.3
C7-C6-C10	105.0
C6-C7-C8	106.3
C7-C8-C9	105.4
C8-C9-C10	104.0
C8-C9-C14	114.7

### FC(F)(F)O[C@H]1CC[C@@H]2[C@H]1CCO[C@H]2NCN1CCCCC1

bond	length (Å)
F1-C2	1.341
C2-F3	1.322
C2-F4	1.340
C2-O5	1.333
O5-C6	1.443
C6-C7	1.534
C7-C8	1.544
C8-C9	1.539
C9-C10	1.535
C10-C11	1.528
C11-C12	1.516
C12-O13	1.417
O13-C14	1.433
C14-N15	1.436
N15-C16	1.465
C16-N17	1.441
N17-C18	1.456
C18-C19	1.520
C19-C20	1.524
C20-C21	1.524
C21-C22	1.521
C10-C6	1.521
C22-N17	1.458
C14-C9	1.523
C6-H23	1.091
C7-H24	1.087
C7-H25	1.089
C8-H26	1.089
C8-H27	1.088
C9-H28	1.092
C10-H29	1.093
C11-H30	1.091
C11-H31	1.090
C12-H32	1.088
C12-H33	1.098
C14-H34	1.092
N15-H35	1.011
C16-H36	1.095
C16-H37	1.091
C18-H38	1.092
C18-H39	1.104
C19-H40	1.091
C19-H41	1.092
C20-H42	1.090
C20-H43	1.094
C21-H44	1.092
C21-H45	1.091
C22-H46	1.091
C22-H47	1.100

angle	value (degrees)
F1-C2-F3	108.0
F1-C2-F4	106.2
F1-C2-O5	112.7
F3-C2-F4	108.2
F3-C2-O5	108.6
F4-C2-O5	112.9
C2-O5-C6	115.7
O5-C6-C7	113.4
O5-C6-C10	109.3
C7-C6-C10	105.3
C6-C7-C8	104.9
C7-C8-C9	105.7
C8-C9-C10	103.7
C8-C9-C14	113.9

### CCOc1cc(C(C)(C)CCO)cs1

bond	length (Å)
C1-C2	1.506
C2-O3	1.428
O3-C4	1.345
C4:C5	1.364
C5:C6	1.437
C6-C7	1.514
C7-C8	1.527
C7-C9	1.533
C7-C10	1.543
C10-C11	1.523
C11-O12	1.417
C6:C13	1.365
C13:S14	1.725
S14:C4	1.726
C1-H15	1.088
C1-H16	1.089
C1-H17	1.088
C2-H18	1.093
C2-H19	1.092
C5-H20	1.078
C8-H21	1.090
C8-H22	1.089
C8-H23	1.090
C9-H24	1.090
C9-H25	1.090
C9-H26	1.091
C10-H27	1.095
C10-H28	1.093
C11-H29	1.094
C11-H30	1.089
O12-H31	0.961
C13-H32	1.076

angle	value (degrees)
C1-C2-O3	107.5
C2-O3-C4	114.6
O3-C4-C5	130.8
O3-C4-S14	116.8
C5-C4-S14	112.4
C4-C5-C6	112.2
C5-C6-C7	122.7
C5-C6-C13	111.8
C7-C6-C13	125.5
C6-C7-C8	111.1
C6-C7-C9	108.8
C6-C7-C10	110.6
C8-C7-C9	108.1
C8-C7-C10	110.2